Calculated proton affinities (isolated molecules, 298.15 K, ±2 kJ/mol)

**CC(=O)Oc1cc(N)cc(OC(C)=O)n1**

ion formed: atom; proton affinity (kJ/mol)
CC(=O)Oc1cc(N)cc(OC(C)=O)[nH+]1: N; 980
CC(=O)Oc1cc([NH3+])cc(OC(C)=O)n1: N; 848

**NC(CS)CBr**

[NH3+]C(CS)CBr: N; 909

**Sc1cc(C2CC2)no1**

Sc1cc(C2CC2)[nH+]o1: N; 895
[SH2+]c1cc(C2CC2)no1: S; 738